Proton affinities (computed, gas phase, 298.15 K, ±1.9 kJ/mol):

CS(=O)(=O)C1CN1:

| ion formed | atom | proton affinity (kJ/mol) |
| --- | --- | --- |
| CS(=O)(=O)C1C[NH2+]1 | N | 867.9 |
| CS(=O)(=[OH+])C1CN1 | O | 819.5 |

NCOC(=O)NCBr:

| ion formed | atom | proton affinity (kJ/mol) |
| --- | --- | --- |
| [NH3+]COC(=O)NCBr | N | 892.5 |
| NCOC(=[OH+])NCBr | O | 874.4 |

CSC=CCC(C)C:

| ion formed | atom | proton affinity (kJ/mol) |
| --- | --- | --- |
| C[SH+]C=CCC(C)C | S | 848.8 |

CSCC(C)C(N)=O:

| ion formed | atom | proton affinity (kJ/mol) |
| --- | --- | --- |
| CSCC(C)C(N)=[OH+] | O | 916.7 |
| C[SH+]CC(C)C(N)=O | S | 880.3 |

N#CC1C=COC=C1:

| ion formed | atom | proton affinity (kJ/mol) |
| --- | --- | --- |
| [NH+]#CC1C=COC=C1 | N | 800.3 |
| N#CC1C=C[OH+]C=C1 | O | 693.1 |

OCN=CCCl:

| ion formed | atom | proton affinity (kJ/mol) |
| --- | --- | --- |
| OC[NH+]=CCCl | N | 909.1 |
| [OH2+]CN=CCCl | O | 766.7 |

CCC(=O)C=CO:

| ion formed | atom | proton affinity (kJ/mol) |
| --- | --- | --- |
| CCC(=[OH+])C=CO | O | 847.4 |